Effects of one substituent (computed, gas phase, 298.15 K, ±2 kJ/mol):

Addition of hydrogen cyanide to the carbonyl group with C#N:

substituent: molecule | product | reaction enthalpy (kJ/mol)
- aminomethyl: NCC1CCCCC1=O | N#CC1(O)CCCCC1CN | -67.9
- amino: NC1CCCCC1=O | N#CC1(O)CCCCC1N | -67.0
- mercapto: O=C1CCCCC1S | N#CC1(O)CCCCC1S | -66.4
- fluoro: O=C1CCCCC1F | N#CC1(O)CCCCC1F | -66.3
- methoxycarbonyl: COC(=O)C1CCCCC1=O | COC(=O)C1CCCCC1(O)C#N | -65.3
- phenyl: O=C1CCCCC1c1ccccc1 | N#CC1(O)CCCCC1c1ccccc1 | -64.7
- dimethylamino: CN(C)C1CCCCC1=O | CN(C)C1CCCCC1(O)C#N | -64.7
- vinyl: C=CC1CCCCC1=O | C=CC1CCCCC1(O)C#N | -63.7
- methoxy: COC1CCCCC1=O | COC1CCCCC1(O)C#N | -63.6
- chloro: O=C1CCCCC1Cl | N#CC1(O)CCCCC1Cl | -63.1
- nitro: O=C1CCCCC1[N+](=O)[O-] | N#CC1(O)CCCCC1[N+](=O)[O-] | -62.2
- carboxy: O=C(O)C1CCCCC1=O | N#CC1(O)CCCCC1C(=O)O | -62.1
- cyclopropyl: O=C1CCCCC1C1CC1 | N#CC1(O)CCCCC1C1CC1 | -61.9
- bromo: O=C1CCCCC1Br | N#CC1(O)CCCCC1Br | -60.9
- methylsulfonyl: CS(=O)(=O)C1CCCCC1=O | CS(=O)(=O)C1CCCCC1(O)C#N | -60.9
- ethynyl: C#CC1CCCCC1=O | C#CC1CCCCC1(O)C#N | -60.8
- carbamoyl: NC(=O)C1CCCCC1=O | N#CC1(O)CCCCC1C(N)=O | -59.8
- acetoxy: CC(=O)OC1CCCCC1=O | CC(=O)OC1CCCCC1(O)C#N | -59.2
- methylthio: CSC1CCCCC1=O | CSC1CCCCC1(O)C#N | -58.1
- benzyl: O=C1CCCCC1Cc1ccccc1 | N#CC1(O)CCCCC1Cc1ccccc1 | -57.9
- hydroxymethyl: O=C1CCCCC1CO | N#CC1(O)CCCCC1CO | -56.0
- cyano: N#CC1CCCCC1=O | N#CC1CCCCC1(O)C#N | -55.0
- hydroxy: O=C1CCCCC1O | N#CC1(O)CCCCC1O | -54.3
- H: cyclohexanone, O=C1CCCCC1 | N#CC1(O)CCCCC1 | -54.2
- methyl: CC1CCCCC1=O | CC1CCCCC1(O)C#N | -54.2
- trifluoromethyl: O=C1CCCCC1C(F)(F)F | N#CC1(O)CCCCC1C(F)(F)F | -53.0
- acetamido: CC(=O)NC1CCCCC1=O | CC(=O)NC1CCCCC1(O)C#N | -51.2
- ethyl: CCC1CCCCC1=O | CCC1CCCCC1(O)C#N | -48.8
- isopropyl: CC(C)C1CCCCC1=O | CC(C)C1CCCCC1(O)C#N | -47.7
- tert-butyl: CC(C)(C)C1CCCCC1=O | CC(C)(C)C1CCCCC1(O)C#N | -37.1

Bond dissociation enthalpy:

substituent: molecule, product, bond dissociation enthalpy (kJ/mol)
- tert-butyl: CC(C)(C)c1ccc(S)[nH]1, CC(C)(C)c1c[c]c(S)[nH]1 + [H], 497.8
- amino: Nc1ccc(S)[nH]1, Nc1c[c]c(S)[nH]1 + [H], 499.9
- isopropyl: CC(C)c1ccc(S)[nH]1, CC(C)c1c[c]c(S)[nH]1 + [H], 501.0
- H: Sc1ccc[nH]1, Sc1[c]cc[nH]1 + [H], 501.7
- phenyl: Sc1ccc(-c2ccccc2)[nH]1, Sc1[c]cc(-c2ccccc2)[nH]1 + [H], 501.7
- hydroxymethyl: OCc1ccc(S)[nH]1, OCc1c[c]c(S)[nH]1 + [H], 501.9
- carboxymethyl: O=C(O)Cc1ccc(S)[nH]1, O=C(O)Cc1c[c]c(S)[nH]1 + [H], 501.9
- 4-chlorophenyl: Sc1ccc(-c2ccc(Cl)cc2)[nH]1, Sc1[c]cc(-c2ccc(Cl)cc2)[nH]1 + [H], 502.2
- acetamido: CC(=O)Nc1ccc(S)[nH]1, CC(=O)Nc1c[c]c(S)[nH]1 + [H], 502.3
- ethynyl: C#Cc1ccc(S)[nH]1, C#Cc1c[c]c(S)[nH]1 + [H], 502.7
- formyl: O=Cc1ccc(S)[nH]1, O=Cc1c[c]c(S)[nH]1 + [H], 503.0
- nitro: O=[N+]([O-])c1ccc(S)[nH]1, O=[N+]([O-])c1c[c]c(S)[nH]1 + [H], 504.5
- trifluoromethyl: FC(F)(F)c1ccc(S)[nH]1, FC(F)(F)c1c[c]c(S)[nH]1 + [H], 504.6

Proton affinity:

substituent: molecule | product | proton affinity (kJ/mol)
- chloro: CC(=O)OC(C)Cl | CC(=O)[OH+]C(C)Cl | 729.5
- bromo: CC(=O)OC(C)Br | CC(=O)[OH+]C(C)Br | 730.3
- cyanomethyl: CC(=O)OC(C)CC#N | CC(=O)[OH+]C(C)CC#N | 745.1
- 4-nitrophenyl: CC(=O)OC(C)c1ccc([N+](=O)[O-])cc1 | CC(=O)[OH+]C(C)c1ccc([N+](=O)[O-])cc1 | 747.2
- 4-cyanophenyl: CC(=O)OC(C)c1ccc(C#N)cc1 | CC(=O)[OH+]C(C)c1ccc(C#N)cc1 | 749.6
- H: ethyl acetate, CCOC(C)=O | CC[OH+]C(C)=O | 753.7
- mercapto: CC(=O)OC(C)S | CC(=O)[OH+]C(C)S | 755.0
- carboxy: CC(=O)OC(C)C(=O)O | CC(=O)[OH+]C(C)C(=O)O | 755.5
- 4-pyridyl: CC(=O)OC(C)c1ccncc1 | CC(=O)[OH+]C(C)c1ccncc1 | 756.4
- ethynyl: C#CC(C)OC(C)=O | C#CC(C)[OH+]C(C)=O | 757.2
- silyl: CC(=O)OC(C)[SiH3] | CC(=O)[OH+]C(C)[SiH3] | 759.9
- 4-(trifluoromethyl)phenyl: CC(=O)OC(C)c1ccc(C(F)(F)F)cc1 | CC(=O)[OH+]C(C)c1ccc(C(F)(F)F)cc1 | 760.9
- methyl: CC(=O)OC(C)C | CC(=O)[OH+]C(C)C | 766.3
- chloromethyl: CC(=O)OC(C)CCl | CC(=O)[OH+]C(C)CCl | 767.2
- ethyl: CCC(C)OC(C)=O | CCC(C)[OH+]C(C)=O | 768.9
- methoxycarbonyl: COC(=O)C(C)OC(C)=O | COC(=O)C(C)[OH+]C(C)=O | 772.2
- vinyl: C=CC(C)OC(C)=O | C=CC(C)[OH+]C(C)=O | 772.8
- 4-fluorophenyl: CC(=O)OC(C)c1ccc(F)cc1 | CC(=O)[OH+]C(C)c1ccc(F)cc1 | 773.0
- 4-chlorophenyl: CC(=O)OC(C)c1ccc(Cl)cc1 | CC(=O)[OH+]C(C)c1ccc(Cl)cc1 | 773.8
- formyl: CC(=O)OC(C)C=O | CC(=O)[OH+]C(C)C=O | 773.8
- methylthio: CSC(C)OC(C)=O | CSC(C)[OH+]C(C)=O | 774.3
- isopropyl: CC(=O)OC(C)C(C)C | CC(=O)[OH+]C(C)C(C)C | 775.8
- propynyl: CC#CC(C)OC(C)=O | CC#CC(C)[OH+]C(C)=O | 776.6
- isopropenyl: C=C(C)C(C)OC(C)=O | C=C(C)C(C)[OH+]C(C)=O | 776.9
- cyclobutyl: CC(=O)OC(C)C1CCC1 | CC(=O)[OH+]C(C)C1CCC1 | 779.7
- tert-butyl: CC(=O)OC(C)C(C)(C)C | CC(=O)[OH+]C(C)C(C)(C)C | 779.7
- acetyl: CC(=O)OC(C)C(C)=O | CC(=O)[OH+]C(C)C(C)=O | 779.8
- allyl: C=CCC(C)OC(C)=O | C=CCC(C)[OH+]C(C)=O | 779.8
- dimethylphosphino: CC(=O)OC(C)P(C)C | CC(=O)[OH+]C(C)P(C)C | 780.2
- propargyl: C#CCC(C)OC(C)=O | C#CCC(C)[OH+]C(C)=O | 780.5
- 2-thienyl: CC(=O)OC(C)c1cccs1 | CC(=O)[OH+]C(C)c1cccs1 | 783.7
- cyclopropyl: CC(=O)OC(C)C1CC1 | CC(=O)[OH+]C(C)C1CC1 | 783.8
- phenyl: CC(=O)OC(C)c1ccccc1 | CC(=O)[OH+]C(C)c1ccccc1 | 784.8
- trimethylsilyl: CC(=O)OC(C)[Si](C)(C)C | CC(=O)[OH+]C(C)[Si](C)(C)C | 786.8
- hydroxymethyl: CC(=O)OC(C)CO | CC(=O)[OH+]C(C)CO | 787.1
- dihydroxyboryl: CC(=O)OC(C)B(O)O | CC(=O)[OH+]C(C)B(O)O | 787.9
- 4-methylphenyl: CC(=O)OC(C)c1ccc(C)cc1 | CC(=O)[OH+]C(C)c1ccc(C)cc1 | 790.3
- benzyl: CC(=O)OC(C)Cc1ccccc1 | CC(=O)[OH+]C(C)Cc1ccccc1 | 800.7
- methoxymethyl: COCC(C)OC(C)=O | COCC(C)[OH+]C(C)=O | 801.2
- 2-hydroxyethyl: CC(=O)OC(C)CCO | CC(=O)[OH+]C(C)CCO | 826.0